# Proton affinities, calculated (isolated molecules, 298.15 K, ±0.03 eV)

## CC(=O)OCC(=O)C=CCC(C)(C)C

| ion formed | atom | proton affinity (eV) |
| --- | --- | --- |
| CC(=O)OCC(=[OH+])C=CCC(C)(C)C | O | 9.215 |

## NCc1nnn(C(CO)C(O)(F)F)n1

| ion formed | atom | proton affinity (eV) |
| --- | --- | --- |
| NCc1nn(C(CO)C(O)(F)F)n[nH+]1 | N | 9.529 |
| [NH3+]Cc1nnn(C(CO)C(O)(F)F)n1 | N | 9.458 |
| NCc1nnn(C(CO)C(O)(F)F)[nH+]1 | N | 9.143 |
| NCc1n[nH+]n(C(CO)C(O)(F)F)n1 | N | 8.858 |